One bond to hydrogen stretched or pressed: calculated positions (Å) and forces (kJ/mol/Å, ±0.9); atoms in the order of the SMILES, hydrogens last

molecule                    bond     relaxed length (Å)  length (Å)  force on H, away from its neighbour (kJ/mol/Å)  energy above the relaxed shape (kJ/mol)
C=C[C@H](CC#N)O/C=C/SC      C11–H22  1.086               0.998       366.9                                           14.8
CP(C)[C@@H]1[C@H]2C[C@H]21  C7–H18   1.075               1.182       -276.4                                          16.4

C=C[C@H](CC#N)O/C=C/SC

atom x y z Fx Fy Fz
C1 1.139 -0.473 -2.461 3.2 -2.0 -2.9
C2 0.385 0.526 -2.013 -3.0 2.5 2.7
C3 -0.738 0.344 -1.037 2.0 1.9 -2.1
C4 -2.084 0.559 -1.725 -0.7 -0.4 2.0
C5 -3.203 0.309 -0.816 0.3 -0.1 -0.6
N6 -4.078 0.085 -0.096 0.8 0.4 -0.6
O7 -0.690 1.320 -0.003 -0.5 -1.3 -0.9
C8 0.194 1.130 1.007 0.2 1.2 -0.2
C9 1.089 0.145 1.144 -2.3 -1.4 -0.4
S10 2.185 0.169 2.514 4.6 2.7 -0.5
C11 1.587 -1.273 3.421 331.8 -56.1 -103.0
H12 1.918 -0.307 -3.191 -1.3 -0.4 1.4
H13 0.997 -1.487 -2.108 -0.1 -0.2 0.1
H14 0.539 1.541 -2.361 0.3 0.0 -0.1
H15 -0.708 -0.658 -0.600 -0.7 -1.0 0.5
H16 -2.141 1.584 -2.089 -0.2 0.2 0.1
H17 -2.165 -0.112 -2.579 -0.2 -0.1 -0.4
H18 0.105 1.914 1.744 -0.3 0.0 0.4
H19 1.217 -0.637 0.410 0.1 0.5 0.0
H20 2.233 -1.391 4.289 4.9 -1.2 -3.3
H21 1.655 -2.167 2.805 6.9 -0.8 -0.8
H22 0.645 -1.133 3.720 -346.0 55.8 108.5

CP(C)[C@@H]1[C@H]2C[C@H]21

atom x y z Fx Fy Fz
C1 1.466 0.914 1.577 -1.9 -2.4 0.6
P2 -0.042 1.180 0.563 -0.4 0.6 0.9
C3 0.722 2.054 -0.860 -0.8 3.5 0.9
C4 -0.174 -0.482 -0.174 0.2 2.2 4.1
C5 -1.479 -0.867 -0.803 -4.4 0.7 2.1
C6 -1.353 -2.351 -0.683 -2.7 -2.2 1.4
C7 -1.079 -1.472 0.493 -123.5 16.5 235.7
H8 1.229 0.255 2.412 0.7 1.0 -1.0
H9 2.273 0.472 0.992 0.2 -0.5 0.1
H10 1.804 1.867 1.982 0.5 1.3 0.2
H11 1.586 1.514 -1.249 1.6 -1.2 -1.2
H12 -0.013 2.168 -1.655 -0.2 -0.1 -0.4
H13 1.039 3.049 -0.547 -0.4 -1.7 0.0
H14 0.735 -0.873 -0.638 0.8 -0.7 0.8
H15 -2.340 -0.259 -1.012 0.8 0.0 -0.9
H16 -0.517 -2.845 -1.171 0.7 -0.6 0.3
H17 -2.273 -2.920 -0.665 -0.4 -0.1 -0.2
H18 -1.634 -1.396 1.534 129.2 -16.3 -243.8